Bond dissociation enthalpies of CN(C)CNC(=O)NCS, calculated (isolated molecules, 298.15 K, from a machine-learned potential, ±0.5 kcal/mol):

| bond | radicals formed | bond dissociation enthalpy (kcal/mol) |
| --- | --- | --- |
| C-N | [CH3] + C[N]CNC(=O)NCS | 81.9 |
| C-N | C[N]C + [CH2]NC(=O)NCS | 78.3 |
| C-N | [CH2]N(C)C + [NH]C(=O)NCS | 88.2 |
| C-N | CN(C)C[NH] + O=[C]NCS | 98.5 |
| C-N | CN(C)CN[C]=O + [NH]CS | 96.2 |
| C-N | CN(C)CNC([NH])=O + [CH2]S | 88.0 |
| C-S | [CH2]NC(=O)NCN(C)C + [SH] | 70.2 |
| C-H | [CH2]N(C)CNC(=O)NCS + [H] | 93.7 |
| C-H | CN(C)[CH]NC(=O)NCS + [H] | 92.7 |
| N-H | CN(C)C[N]C(=O)NCS + [H] | 105.6 |
| N-H | CN(C)CNC(=O)[N]CS + [H] | 104.2 |
| C-H | CN(C)CNC(=O)N[CH]S + [H] | 92.6 |
| S-H | CN(C)CNC(=O)NC[S] + [H] | 88.6 |